Bond dissociation enthalpies (computed, isolated molecules, 298.15 K, ±0.6 kcal/mol)

CCc1ccc2cc(Cc3ccccc3)oc2c1

bond: radicals formed, bond dissociation enthalpy (kcal/mol)
C-H: CCc1ccc2[c]c(Cc3ccccc3)oc2c1 + hydrogen atom ([H]), 120.5
C-H: CCc1[c]c2oc(Cc3ccccc3)cc2cc1 + hydrogen atom ([H]), 114.8
C-H: CCc1c[c]c2cc(Cc3ccccc3)oc2c1 + hydrogen atom ([H]), 113.2
C-H: CCc1[c]cc2cc(Cc3ccccc3)oc2c1 + hydrogen atom ([H]), 113.0
C-H: CCc1ccc2cc(Cc3cc[c]cc3)oc2c1 + hydrogen atom ([H]), 112.9
C-H: CCc1ccc2cc(Cc3[c]cccc3)oc2c1 + hydrogen atom ([H]), 112.9
C-H: CCc1ccc2cc(Cc3c[c]ccc3)oc2c1 + hydrogen atom ([H]), 112.6
C-C: ethyl radical ([CH2]C) + [c]1ccc2cc(Cc3ccccc3)oc2c1, 102.3
C-H: [CH2]Cc1ccc2cc(Cc3ccccc3)oc2c1 + hydrogen atom ([H]), 101.7
C-C: CCc1ccc2c[c]oc2c1 + benzyl radical ([CH2]c1ccccc1), 100.6
C-C: [CH2]c1cc2ccc(CC)cc2o1 + phenyl radical ([c]1ccccc1), 87.3
C-H: C[CH]c1ccc2cc(Cc3ccccc3)oc2c1 + hydrogen atom ([H]), 86.9
C-H: CCc1ccc2cc([CH]c3ccccc3)oc2c1 + hydrogen atom ([H]), 79.9
C-C: methyl radical ([CH3]) + [CH2]c1ccc2cc(Cc3ccccc3)oc2c1, 76.6

CCc1ccc2cc(Cl)oc2c1

C-H: CCc1ccc2[c]c(Cl)oc2c1 + hydrogen atom ([H]), 121.3
C-H: CCc1[c]c2oc(Cl)cc2cc1 + hydrogen atom ([H]), 115.2
C-H: CCc1c[c]c2cc(Cl)oc2c1 + hydrogen atom ([H]), 113.5
C-H: CCc1[c]cc2cc(Cl)oc2c1 + hydrogen atom ([H]), 113.1
C-C: ethyl radical ([CH2]C) + Clc1cc2cc[c]cc2o1, 102.6
C-H: [CH2]Cc1ccc2cc(Cl)oc2c1 + hydrogen atom ([H]), 101.7
C-Cl: CCc1ccc2c[c]oc2c1 + chlorine atom ([Cl]), 101.3
C-H: C[CH]c1ccc2cc(Cl)oc2c1 + hydrogen atom ([H]), 86.5
C-C: methyl radical ([CH3]) + [CH2]c1ccc2cc(Cl)oc2c1, 76.8

CCc1ccc2cc(N(C)C)oc2c1

C-H: CCc1ccc2[c]c(N(C)C)oc2c1 + hydrogen atom ([H]), 120.4
C-H: CCc1[c]c2oc(N(C)C)cc2cc1 + hydrogen atom ([H]), 114.6
C-H: CCc1c[c]c2cc(N(C)C)oc2c1 + hydrogen atom ([H]), 113.1
C-H: CCc1[c]cc2cc(N(C)C)oc2c1 + hydrogen atom ([H]), 112.8
C-N: CCc1ccc2c[c]oc2c1 + C[N]C, 105.9
C-C: ethyl radical ([CH2]C) + CN(C)c1cc2cc[c]cc2o1, 102.2
C-H: [CH2]Cc1ccc2cc(N(C)C)oc2c1 + hydrogen atom ([H]), 101.6
C-H: [CH2]N(C)c1cc2ccc(CC)cc2o1 + hydrogen atom ([H]), 92.0
C-H: C[CH]c1ccc2cc(N(C)C)oc2c1 + hydrogen atom ([H]), 86.0
C-C: methyl radical ([CH3]) + [CH2]c1ccc2cc(N(C)C)oc2c1, 76.0
C-N: CCc1ccc2cc([N]C)oc2c1 + methyl radical ([CH3]), 61.6